# Bond strengths (computed, isolated molecules, 298.15 K, ±0.5 kcal/mol)

## C#CCC(Br)CCCOC

bond	radicals formed	bond dissociation enthalpy (kcal/mol)
C-Br	C#CC[CH]CCCOC + bromine atom, [Br]	72.5
C-C	C#C[CH2] + COCCC[CH]Br	77.7
C-O	C#CCC(Br)CCC[O] + methyl radical, [CH3]	84.5
C-O	C#CCC(Br)CC[CH2] + methoxy radical, C[O]	86.7
C-C	C#CCC(Br)C[CH2] + [CH2]OC	87.2
C-H	C#C[CH]C(Br)CCCOC + hydrogen atom, [H]	88.9
C-C	C#CCC([CH2])Br + [CH2]COC	89.2
C-C	C#CC[CH]Br + [CH2]CCOC	91.1
C-H	C#CCC(Br)CC[CH]OC + hydrogen atom, [H]	95.0
C-H	C#CCC(Br)CCCO[CH2] + hydrogen atom, [H]	96.3
C-H	C#CCC(Br)[CH]CCOC + hydrogen atom, [H]	96.8
C-H	C#CC[C](Br)CCCOC + hydrogen atom, [H]	98.2
C-H	C#CCC(Br)C[CH]COC + hydrogen atom, [H]	100.0
C-C	[C]#C + [CH2]C(Br)CCCOC	122.6
C-H	[C]#CCC(Br)CCCOC + hydrogen atom, [H]	133.5

## C#CCCC(Br)Br

bond	radicals formed	bond dissociation enthalpy (kcal/mol)
C-Br	C#CCC[CH]Br + bromine atom, [Br]	66.4
C-C	C#C[CH2] + [CH2]C(Br)Br	78.4
C-H	C#C[CH]CC(Br)Br + hydrogen atom, [H]	89.9
C-C	C#CC[CH2] + Br[CH]Br	90.1
C-H	C#CCC[C](Br)Br + hydrogen atom, [H]	96.4
C-H	C#CC[CH]C(Br)Br + hydrogen atom, [H]	98.8
C-C	[C]#C + [CH2]CC(Br)Br	125.8
C-H	[C]#CCCC(Br)Br + hydrogen atom, [H]	133.5